Computed tautomers (isolated molecules, 298.15 K, machine-learned potential, ±0.017 eV):

{"tautomer_a": "CCOC(=S)CCCO", "tautomer_b": "CCOC(S)=CCCO", "delta_h_a_to_b_ev": 0.633, "delta_g_a_to_b_ev": 0.588}
{"tautomer_a": "CCOC(=S)CSC", "tautomer_b": "CCOC(S)=CSC", "delta_h_a_to_b_ev": 0.619, "delta_g_a_to_b_ev": 0.568}